# Geometry (computed, gas phase, Å, at the energy minimum)

## C#CCNS(=O)(=O)CC=C, C6H9NO2S

19
C#CCNS(=O)(=O)CC=C C6H9NO2S
C 0.7192 2.6914 0.2959
C 0.0040 1.9431 0.9132
C -0.8742 1.0478 1.6765
N -1.2831 -0.1651 0.9799
S -0.3044 -1.4732 0.9493
O 0.3488 -1.5151 2.2175
O -1.1011 -2.5555 0.4728
C 0.9416 -1.1610 -0.2884
C 0.3487 -1.1155 -1.6581
C 0.2794 -0.0017 -2.3859
H 1.3507 3.3565 -0.2394
H -0.3788 0.7373 2.5937
H -1.7775 1.5862 1.9582
H -1.7982 -0.0416 0.1200
H 1.6415 -1.9888 -0.1689
H 1.4355 -0.2295 -0.0162
H -0.0543 -2.0456 -2.0367
H 0.6635 0.9375 -2.0115
H -0.1614 -0.0073 -3.3720

Rotational constants (GHz): 1.425, 1.114, 0.753

## C#CCNS(=O)(=O)CCC, C6H11NO2S

21
C#CCNS(=O)(=O)CCC C6H11NO2S
C -0.4834 -2.0770 -1.7881
C -1.3296 -1.3820 -1.2849
C -2.3471 -0.5425 -0.6397
N -1.9433 0.0048 0.6486
S -1.0970 1.4044 0.7240
O -0.9410 1.6761 2.1158
O -1.7500 2.3177 -0.1572
C 0.5105 1.0859 0.0457
C 1.3088 0.0593 0.8313
C 2.6891 -0.1397 0.2204
H 0.2545 -2.6899 -2.2440
H -2.6057 0.2993 -1.2796
H -3.2540 -1.1259 -0.4899
H -1.6588 -0.6606 1.3519
H 0.3575 0.7786 -0.9890
H 0.9987 2.0618 0.0453
H 1.3929 0.3901 1.8659
H 0.7725 -0.8914 0.8324
H 2.6125 -0.4820 -0.8118
H 3.2540 0.7922 0.2230
H 3.2590 -0.8792 0.7797

Rotational constants (GHz): 1.233, 1.115, 0.688

## C#CCNS(=O)(=O)CCO, C5H9NO3S

19
C#CCNS(=O)(=O)CCO C5H9NO3S
C 1.7711 -0.6309 3.5715
C 0.8588 -0.2808 2.8684
C -0.2279 0.1758 2.0073
N 0.3124 0.5328 0.6905
S -0.7473 1.0188 -0.4653
O -1.9838 1.3933 0.1424
O -0.0182 1.9377 -1.2917
C -1.0206 -0.4606 -1.3959
C 0.2026 -0.8691 -2.2067
O 0.4166 -0.0322 -3.3171
H 2.5721 -0.9459 4.1934
H -0.7483 1.0141 2.4710
H -0.9555 -0.6241 1.8762
H 1.1079 1.1560 0.7179
H -1.3130 -1.2271 -0.6780
H -1.8651 -0.2432 -2.0495
H 0.0336 -1.8695 -2.6002
H 1.0782 -0.9094 -1.5525
H 0.5263 0.8643 -2.9818

Rotational constants (GHz): 1.937, 0.680, 0.584

## C#CCNS(=O)(=O)CF, C4H6FNO2S

15
C#CCNS(=O)(=O)CF C4H6FNO2S
C -2.5976 0.2042 0.6308
C -1.7739 0.4603 -0.2100
C -0.7474 0.7807 -1.2074
N 0.5817 1.0032 -0.6467
S 1.5647 -0.2505 -0.3270
O 1.4444 -1.1758 -1.4050
O 2.8071 0.3081 0.0784
C 0.8688 -1.1007 1.0850
F 0.7644 -0.2322 2.1372
H -3.3284 -0.0161 1.3692
H -1.0324 1.6798 -1.7504
H -0.6593 -0.0245 -1.9341
H 0.6703 1.7462 0.0320
H -0.1165 -1.4735 0.8157
H 1.5540 -1.9092 1.3322

Rotational constants (GHz): 2.089, 1.185, 0.928